Calculated proton affinities (gas phase, 298.15 K, from a machine-learned potential, ±0.5 kcal/mol):

**CC(C)(C)CC(N)CBr**

{"ion_formed": "CC(C)(C)CC([NH3+])CBr", "atom": "N", "proton_affinity_kcal_per_mol": 222.6}

**C#CC1CC1c1ccc(C#N)cc1**

{"ion_formed": "C#CC1CC1c1ccc(C#[NH+])cc1", "atom": "N", "proton_affinity_kcal_per_mol": 199.2}

**COCNc1cccc(C(F)(F)F)c1**

{"ion_formed": "COC[NH2+]c1cccc(C(F)(F)F)c1", "atom": "N", "proton_affinity_kcal_per_mol": 210.3}

**CCC(=S)Cc1ccco1**

{"ion_formed": "CCC(=[SH+])Cc1ccco1", "atom": "S", "proton_affinity_kcal_per_mol": 206.2}

**CC1(C(=O)OC[N+](=O)[O-])CC1(C#N)S(=O)(=O)COC(F)(F)F**

{"ion_formed": "CC1(C(=[OH+])OC[N+](=O)[O-])CC1(C#N)S(=O)(=O)COC(F)(F)F", "atom": "O", "proton_affinity_kcal_per_mol": 186.2}
{"ion_formed": "CC1(C(=O)OC[N+](=O)[O-])CC1(C#[NH+])S(=O)(=O)COC(F)(F)F", "atom": "N", "proton_affinity_kcal_per_mol": 186.2}
{"ion_formed": "CC1(C(=O)OC[N+](=O)[O-])CC1(C#N)S(=O)(=[OH+])COC(F)(F)F", "atom": "O", "proton_affinity_kcal_per_mol": 185.6}

**CS(=O)(=O)c1cc2ccc(CO)cc2o1**

{"ion_formed": "CS(=O)(=[OH+])c1cc2ccc(CO)cc2o1", "atom": "O", "proton_affinity_kcal_per_mol": 198.6}
{"ion_formed": "CS(=O)(=O)c1cc2ccc(C[OH2+])cc2o1", "atom": "O", "proton_affinity_kcal_per_mol": 188.2}

**Fc1nc(Cc2ccccc2)c[nH]1**

{"ion_formed": "Fc1[nH]cc(Cc2ccccc2)[nH+]1", "atom": "N", "proton_affinity_kcal_per_mol": 222.5}

**O=[N+]([O-])c1cnoc1**

{"ion_formed": "O=[N+]([O-])c1c[nH+]oc1", "atom": "N", "proton_affinity_kcal_per_mol": 185.5}

**COC(=O)C1CC(Br)C(=O)O1**

{"ion_formed": "COC(=O)C1CC(Br)C(=[OH+])O1", "atom": "O", "proton_affinity_kcal_per_mol": 197.2}
{"ion_formed": "COC(=[OH+])C1CC(Br)C(=O)O1", "atom": "O", "proton_affinity_kcal_per_mol": 194.8}
{"ion_formed": "COC(=O)C1CC(Br)C(=O)[OH+]1", "atom": "O", "proton_affinity_kcal_per_mol": 184.7}
{"ion_formed": "C[OH+]C(=O)C1CC(Br)C(=O)O1", "atom": "O", "proton_affinity_kcal_per_mol": 178.7}

**C=CC(S(C)=O)[Si](C)(C)C**

{"ion_formed": "C=CC(S(C)=[OH+])[Si](C)(C)C", "atom": "O", "proton_affinity_kcal_per_mol": 219.1}

**SCC=CCl**

{"ion_formed": "[SH2+]CC=CCl", "atom": "S", "proton_affinity_kcal_per_mol": 189.3}